Conformers, computed (gas phase, atoms numbered as in the SMILES, hydrogens last, machine-learned potential, ±0.4 kJ/mol)

**O=C[C@H](/C=C\c1cccs1)[N+](=O)[O-]**

conformer,shape,ΔE (kJ/mol)
1,O1-C2-C3-C4 -101°; C2-C3-C4-C5 103°; C4-C5-C6-C7 -33°; C2-C3-N11-O12 60°,0.00
2,O1-C2-C3-C4 -24°; C2-C3-C4-C5 135°; C4-C5-C6-C7 37°; C2-C3-N11-O12 -136°,3.67
3,O1-C2-C3-C4 -106°; C2-C3-C4-C5 135°; C4-C5-C6-C7 34°; C2-C3-N11-O12 -127°,4.52
4,O1-C2-C3-C4 141°; C2-C3-C4-C5 -25°; C4-C5-C6-C7 -46°; C2-C3-N11-O12 84°,11.79

**O=C[C@H](/C=C/c1ccncc1)C(=O)O**

conformer,shape,ΔE (kJ/mol)
1,O1-C2-C3-C4 -115°; C2-C3-C4-C5 106°; C4-C5-C6-C7 -13°; C2-C3-C12-O13 65°; C3-C12-O14-H23 179°,0.00
2,O1-C2-C3-C4 -102°; C2-C3-C4-C5 -93°; C4-C5-C6-C7 -10°; C2-C3-C12-O13 42°; C3-C12-O14-H23 -179°,0.68
3,O1-C2-C3-C4 -104°; C2-C3-C4-C5 -89°; C4-C5-C6-C7 15°; C2-C3-C12-O13 41°; C3-C12-O14-H23 -179°,0.83
4,O1-C2-C3-C4 -1°; C2-C3-C4-C5 125°; C4-C5-C6-C7 18°; C2-C3-C12-O13 -71°; C3-C12-O14-H23 -178°,2.24
5,O1-C2-C3-C4 -10°; C2-C3-C4-C5 135°; C4-C5-C6-C7 17°; C2-C3-C12-O13 27°; C3-C12-O14-H23 -177°,2.85

**O=C[C@H](/C=C\c1ccncc1)C(=O)O**

conformer,shape,ΔE (kJ/mol)
1,O1-C2-C3-C4 -109°; C2-C3-C4-C5 104°; C4-C5-C6-C7 144°; C2-C3-C12-O13 60°; C3-C12-O14-H23 179°,0.00
2,O1-C2-C3-C4 98°; C2-C3-C4-C5 124°; C4-C5-C6-C7 -137°; C2-C3-C12-O13 -157°; C3-C12-O14-H23 -10°; hydrogen bond O14-H···O1 1.77 Å,2.81
3,O1-C2-C3-C4 3°; C2-C3-C4-C5 135°; C4-C5-C6-C7 -133°; C2-C3-C12-O13 128°; C3-C12-O14-H23 180°,4.77

**O=C[C@H](/C=C/c1ccncc1)c1ccc(Cl)cc1**

conformer,shape,ΔE (kJ/mol)
1,O1-C2-C3-C4 0°; C2-C3-C4-C5 -139°; C4-C5-C6-C7 163°; C2-C3-C12-C13 -126°,0.00
2,O1-C2-C3-C4 12°; C2-C3-C4-C5 126°; C4-C5-C6-C7 -163°; C2-C3-C12-C13 -124°,2.24
3,O1-C2-C3-C4 13°; C2-C3-C4-C5 126°; C4-C5-C6-C7 -6°; C2-C3-C12-C13 -126°,2.31
4,O1-C2-C3-C4 -126°; C2-C3-C4-C5 119°; C4-C5-C6-C7 -169°; C2-C3-C12-C13 132°,3.72
5,O1-C2-C3-C4 -81°; C2-C3-C4-C5 -130°; C4-C5-C6-C7 166°; C2-C3-C12-C13 59°,4.56

**O=C[C@H](/C=C\c1ccncc1)c1ccc(Cl)cc1**

conformer,shape,ΔE (kJ/mol)
1,O1-C2-C3-C4 8°; C2-C3-C4-C5 139°; C4-C5-C6-C7 44°; C2-C3-C12-C13 -100°,0.00
2,O1-C2-C3-C4 -111°; C2-C3-C4-C5 104°; C4-C5-C6-C7 -41°; C2-C3-C12-C13 -43°,2.15
3,O1-C2-C3-C4 -6°; C2-C3-C4-C5 108°; C4-C5-C6-C7 132°; C2-C3-C12-C13 52°,2.26
4,O1-C2-C3-C4 3°; C2-C3-C4-C5 134°; C4-C5-C6-C7 -57°; C2-C3-C12-C13 -134°,3.69
5,O1-C2-C3-C4 108°; C2-C3-C4-C5 120°; C4-C5-C6-C7 -133°; C2-C3-C12-C13 -117°,6.14

**O=C[C@H](/C=C/c1ccncc1)c1ccco1**

conformer,shape,ΔE (kJ/mol)
1,O1-C2-C3-C4 -10°; C2-C3-C4-C5 -138°; C4-C5-C6-C7 171°; C2-C3-C12-C13 -124°,0.00
2,O1-C2-C3-C4 -1°; C2-C3-C4-C5 -129°; C4-C5-C6-C7 179°; C2-C3-C12-C13 38°,1.11
3,O1-C2-C3-C4 -2°; C2-C3-C4-C5 126°; C4-C5-C6-C7 18°; C2-C3-C12-C13 -113°,1.90
4,O1-C2-C3-C4 -87°; C2-C3-C4-C5 -126°; C4-C5-C6-C7 -13°; C2-C3-C12-C13 -123°,2.31
5,O1-C2-C3-C4 -115°; C2-C3-C4-C5 104°; C4-C5-C6-C7 -16°; C2-C3-C12-C13 -110°,2.63